Geometry, calculated (isolated molecules, Å, at the energy minimum)

32
C13H17NS
H -0.477 -3.389 -5.565
C 0.399 3.800 3.822
H -1.873 3.503 -0.119
C -1.028 3.059 0.386
C 1.194 -3.570 -2.766
H 0.902 1.994 1.798
H -0.366 4.406 3.338
H 1.888 -4.357 -3.031
C -0.561 -2.046 -3.364
H -0.896 2.127 4.258
C 0.335 -1.544 0.278
C 0.055 2.319 3.754
H 0.732 -4.451 -5.154
C 0.297 -2.050 -1.094
C 1.172 -3.072 -1.471
H 1.852 -3.482 -0.736
H 0.814 1.735 4.278
C -0.259 -0.423 0.715
C -0.043 1.815 2.315
H 1.347 3.999 3.322
S -0.290 0.006 2.408
C 0.326 -3.061 -3.732
H -1.295 -0.789 -1.811
H 0.489 4.129 4.856
C -1.164 2.452 1.565
H 0.904 -2.135 0.988
N 0.379 -3.515 -5.052
H -2.140 2.383 2.034
H -1.248 -1.647 -4.099
H -0.063 3.127 -0.099
C -0.578 -1.556 -2.069
H -0.805 0.235 0.049
SMILES: C=C[C@@H](CC)S/C=C/c1ccc(N)cc1